**Car of single atoms of S and Zn, Zn19S7, computed**

Start (Å):
Zn (-6.82, 0.03, 0.04); Zn (-4.84, -0.13, -0.05); Zn (-2.97, -0.07, -0.01); Zn (-0.90, -0.11, 0.05); S (1.15, 0.02, -0.01); Zn (3.24, 0.03, -0.01); Zn (5.30, -0.07, 0.11); Zn (6.88, 0.38, -0.07); Zn (6.87, 2.36, -0.00); Zn (5.18, 2.83, -0.05); S (3.23, 2.92, 0.05); S (2.23, 4.76, 0.03); Zn (0.88, 5.47, -0.11); Zn (-1.32, 5.52, 0.03); S (-2.89, 5.11, 0.08); Zn (-3.84, 3.25, -0.01); Zn (-5.54, 2.81, 0.07); Zn (-6.86, 2.02, -0.04); Zn (-2.13, -2.08, -0.03); S (-5.99, -2.09, 0.04); S (-5.04, -3.73, -0.02); Zn (-3.14, -3.69, 0.02); Zn (6.03, -2.11, 0.08); Zn (2.21, -2.04, 0.03); S (3.15, -3.69, -0.06); Zn (5.21, -3.70, 0.04)

Relaxed: Zn13S5 and Zn6S2
Energy released: 5119 kJ/mol, ±2%

Heated to 2200 K, 1.5 ps at each temperature: Zn9S4, Zn5S3 and 5 Zn

**Snake of single atoms of N, N12**

Start (Å):
N (-0.08, 0.10, 0.10); N (0.78, 1.08, 0.03); N (1.76, 1.81, -0.07); N (2.75, 0.96, -0.09); N (3.60, -0.19, -0.08); N (4.31, -1.32, 0.02); N (5.38, -1.68, 0.13); N (6.43, -0.85, -0.02); N (7.04, 0.29, 0.01); N (7.82, 1.48, 0.03); N (9.11, 1.75, 0.01); N (9.89, 0.67, 0.03)

Relaxed: N6 and 3 N2 (nitrogen)
Energy released: 2166 kJ/mol, ±2%

Relaxed positions (Å):
N (0.08, 1.66, 1.23); N (0.77, 1.01, 0.61); N (1.40, 0.27, -0.17); N (2.77, 0.22, 0.29); N (3.41, -0.50, -0.50); N (4.11, -1.12, -1.13); N (7.17, -2.27, -0.20); N (7.51, -1.39, -0.75); N (5.77, 1.49, 0.18); N (6.10, 2.51, 0.41); N (9.47, 1.50, 0.11); N (10.24, 0.72, 0.06)

Heated to 2200 K, 1.5 ps at each temperature: 6 N2

**Stick-man of single atoms of Cl and Na, Na9Cl9**

Start (Å):
Na 1.50 2.54 0.02
Na -1.52 2.52 0.06
Na -3.02 -0.05 0.04
Na -1.52 -2.59 -0.06
Na 1.52 -2.56 0.10
Cl 0.08 -5.87 -0.04
Cl -0.09 -8.93 0.00
Cl -0.05 -11.88 -0.01
Na -6.83 -0.64 -0.07
Na -4.92 -2.31 -0.10
Na 4.47 -4.84 -0.12
Na 7.01 -4.28 0.00
Cl -5.00 -19.82 0.07
Cl -3.61 -17.66 -0.11
Cl -2.09 -15.38 -0.03
Cl 2.15 -15.39 0.06
Cl 3.58 -17.63 0.05
Cl 5.02 -19.91 -0.01

Relaxed: Na9Cl7 and Cl2 (chlorine)
Energy released: 17.3 eV, ±2%

Relaxed positions (Å):
Na 0.40 -2.39 0.42
Na -1.89 0.36 0.44
Na -3.09 -2.68 0.15
Na 0.10 -6.00 0.04
Na 2.88 -4.68 -0.51
Cl 2.36 -7.37 -0.91
Cl -1.58 -7.95 -0.53
Cl -0.55 -10.49 0.93
Na -6.17 -4.35 0.04
Na -3.71 -6.46 -0.39
Na 0.44 -9.29 -1.54
Na 3.84 -9.41 -1.42
Cl -4.87 -13.44 1.08
Cl -2.90 -13.24 1.30
Cl 0.31 -12.21 1.50
Cl 2.13 -11.11 -2.21
Cl 3.82 -11.84 -0.01
Cl 5.16 -12.13 1.47

Heated to 2200 K, 1.5 ps at each temperature: Na6Cl5, Na3Cl3 and Cl

**Tree of single atoms of Cl and Na, Na8Cl4**

Start (Å):
Na 0.05 -0.03 -0.17
Na -0.04 2.90 -0.11
Na -0.02 5.74 0.09
Na -0.01 8.70 -0.05
Na 0.02 11.36 0.08
Na -0.08 14.18 -0.08
Cl -6.03 6.10 -0.01
Cl -3.13 5.12 -0.09
Cl 2.95 5.11 0.04
Cl 6.07 6.10 -0.01
Na -4.10 11.15 0.01
Na 4.19 11.13 0.05

Relaxed: Na8Cl4
Energy released: 331 kcal/mol, ±2%

Relaxed positions (Å):
Na (0.68, -0.31, -0.41); Na (-0.97, 2.51, -0.77); Na (1.52, 4.71, 0.27); Na (-0.54, 7.57, -0.00); Na (0.20, 12.01, 0.21); Na (-1.80, 15.02, -0.11); Cl (-1.50, 9.96, -0.13); Cl (-1.02, 5.05, -0.41); Cl (1.55, 2.13, -0.04); Cl (2.01, 7.23, 0.67); Na (-3.08, 12.01, -0.37); Na (2.81, 9.68, 0.86)

Heated to 2200 K, 1.5 ps at each temperature: Na5Cl4 and Na3